Computed bonds broken and formed (isolated molecules, 298.15 K, bond dissociation enthalpies in kJ/mol, ±2 kJ/mol)

COS(=O)(=O)OCCCl + CCl → CCCOS(=O)(=O)OC + ClCl: ΔH 80.2 kJ/mol
  broken: C-Cl in COS(=O)(=O)OCCCl 356.4, C-Cl in CCl 349.7
  formed: C-C in CCCOS(=O)(=O)OC 383.9, Cl-Cl in ClCl 242.0